Calculated positions (Å), relaxed molecules. Atoms in the order of the SMILES, hydrogens last

# CCN(C=O)CP(C)C

atom  x (Å)   y (Å)   z (Å)
C1    1.745   2.298   -0.227
C2    1.033   1.085   -0.807
N3    -0.200  0.762   -0.107
C4    -1.370  1.317   -0.508
O5    -2.420  1.259   0.103
C6    -0.133  0.125   1.198
P7    -0.380  -1.714  1.276
C8    -1.968  -1.880  0.380
C9    0.749   -2.277  -0.060
H10   1.985   2.150   0.824
H11   2.675   2.485   -0.762
H12   1.115   3.184   -0.310
H13   1.682   0.212   -0.780
H14   0.781   1.262   -1.853
H15   -1.277  1.833   -1.477
H16   -0.903  0.567   1.831
H17   0.836   0.345   1.648
H18   -2.769  -1.423  0.957
H19   -2.184  -2.942  0.261
H20   -1.937  -1.410  -0.602
H21   0.540   -1.782  -1.008
H22   1.789   -2.108  0.221
H23   0.613   -3.350  -0.192

Double bond: C4=O5

# CC(=O)N/C=C/C=C\C=O

atom  x (Å)   y (Å)   z (Å)
C1    -0.925  2.332   2.988
C2    -0.007  1.278   2.429
O3    0.951   0.849   3.035
N4    -0.319  0.847   1.157
C5    0.439   -0.089  0.484
C6    0.152   -0.527  -0.756
C7    0.993   -1.509  -1.385
C8    0.836   -2.046  -2.616
C9    -0.237  -1.726  -3.560
O10   -1.137  -0.926  -3.376
H11   -1.102  2.118   4.038
H12   -1.874  2.391   2.460
H13   -0.425  3.297   2.919
H14   -1.131  1.224   0.702
H15   1.291   -0.443  1.048
H16   -0.706  -0.158  -1.299
H17   1.841   -1.849  -0.798
H18   1.552   -2.782  -2.958
H19   -0.190  -2.281  -4.511

Double bonds: C2=O3, C5=C6, C7=C8, C9=O10

C5=C6 E: N4 and C7 on opposite sides
C7=C8 Z: C6 and C9 on the same side